Relaxed molecules, computed positions (Å). Atoms in the order of the SMILES, hydrogens last

FC(F)(F)O/C=C/OCCCl

atom x y z
F1 -1.045 -2.425 2.338
C2 0.202 -2.037 2.619
F3 0.438 -2.267 3.894
F4 1.015 -2.805 1.888
O5 0.393 -0.729 2.388
C6 0.178 -0.320 1.072
C7 0.347 0.972 0.807
O8 0.190 1.570 -0.397
C9 -0.188 0.715 -1.461
C10 -0.301 1.588 -2.688
Cl11 -0.760 0.576 -4.076
H12 -0.110 -1.084 0.370
H13 0.638 1.668 1.580
H14 -1.146 0.237 -1.243
H15 0.567 -0.061 -1.612
H16 -1.067 2.346 -2.560
H17 0.648 2.060 -2.919

Bonds of each atom but hydrogen, with their lengths:
F1: C2 1.336
C2: F1 1.336, F3 1.317, F4 1.336, O5 1.342
F3: C2 1.317
F4: C2 1.336
O5: C2 1.342, C6 1.395
C6: O5 1.395, C7 1.330, H12 1.077
C7: C6 1.330, O8 1.353, H13 1.080
O8: C7 1.353, C9 1.416
C9: O8 1.416, C10 1.510, H14 1.093, H15 1.093
C10: C9 1.510, Cl11 1.778, H16 1.085, H17 1.085
Cl11: C10 1.778

Double bond: C6=C7

Angles: F1–C2–F3 109°, F1–C2–F4 107°, F1–C2–O5 112°, F3–C2–F4 109°, F3–C2–O5 108°, F4–C2–O5 112°, C2–O5–C6 115°, O5–C6–C7 117°, C6–C7–O8 126°, C7–O8–C9 116°, O8–C9–C10 106°, C9–C10–Cl11 109°

Cc1ccc(COCO)cc1

atom x y z
C1 3.322 1.376 0.999
C2 2.093 0.697 0.463
C3 1.396 1.229 -0.618
C4 0.269 0.587 -1.127
C5 -0.181 -0.606 -0.571
C6 -1.396 -1.305 -1.115
O7 -2.390 -1.534 -0.117
C8 -2.978 -0.355 0.353
O9 -3.749 0.296 -0.622
C10 0.513 -1.140 0.516
C11 1.630 -0.495 1.025
H12 4.220 0.991 0.514
H13 3.284 2.449 0.824
H14 3.428 1.207 2.069
H15 1.728 2.159 -1.060
H16 -0.271 1.024 -1.956
H17 -1.819 -0.731 -1.940
H18 -1.138 -2.297 -1.481
H19 -3.582 -0.658 1.207
H20 -2.224 0.370 0.659
H21 -4.472 -0.289 -0.860
H22 0.161 -2.057 0.970
H23 2.154 -0.921 1.872

Bonds of each atom but hydrogen, with their lengths:
C1: C2 1.503, H12 1.091, H13 1.088, H14 1.088
C2: C1 1.503, C3 1.392, C11 1.397
C3: C2 1.392, C4 1.393, H15 1.082
C4: C3 1.393, C5 1.391, H16 1.082
C5: C4 1.391, C6 1.504, C10 1.396
C6: C5 1.504, O7 1.427, H17 1.090, H18 1.088
O7: C6 1.427, C8 1.399
C8: O7 1.399, O9 1.403, H19 1.089, H20 1.090
O9: C8 1.403, H21 0.960
C10: C5 1.396, C11 1.387, H22 1.082
C11: C2 1.397, C10 1.387, H23 1.083

Aromatic bonds: C2:C3, C2:C11, C3:C4, C4:C5, C5:C10, C10:C11

Angles: C1–C2–C3 121°, C1–C2–C11 121°, C3–C2–C11 118°, C2–C3–C4 121°, C3–C4–C5 121°, C4–C5–C6 121°, C4–C5–C10 119°, C6–C5–C10 120°, C5–C6–O7 113°, C6–O7–C8 113°, O7–C8–O9 113°, C5–C10–C11 121°, C2–C11–C10 121°

CP(C)[C@H](O)C(=O)Cc1ccco1

atom x y z
C1 1.938 1.721 -1.667
P2 0.264 1.337 -1.025
C3 -0.170 2.959 -0.295
C4 0.775 0.485 0.576
O5 1.695 1.224 1.334
C6 1.344 -0.873 0.243
O7 2.513 -1.101 0.479
C8 0.451 -1.899 -0.424
C9 -0.916 -1.953 0.150
C10 -2.143 -1.624 -0.322
C11 -3.064 -1.856 0.751
C12 -2.321 -2.303 1.791
O13 -1.005 -2.369 1.446
H14 2.424 0.813 -2.022
H15 2.558 2.188 -0.903
H16 1.837 2.400 -2.514
H17 0.614 3.314 0.373
H18 -1.106 2.875 0.256
H19 -0.316 3.677 -1.103
H20 -0.154 0.348 1.140
H21 2.504 0.692 1.336
H22 0.364 -1.630 -1.479
H23 0.957 -2.861 -0.356
H24 -2.358 -1.248 -1.308
H25 -4.129 -1.710 0.746
H26 -2.559 -2.609 2.793

Bonds of each atom but hydrogen, with their lengths:
C1: P2 1.834, H14 1.089, H15 1.089, H16 1.090
P2: C1 1.834, C3 1.831, C4 1.884
C3: P2 1.831, H17 1.089, H18 1.089, H19 1.091
C4: P2 1.884, O5 1.403, C6 1.510, H20 1.095
O5: C4 1.403, H21 0.968
C6: C4 1.510, O7 1.214, C8 1.515
O7: C6 1.214
C8: C6 1.515, C9 1.484, H22 1.092, H23 1.089
C9: C8 1.484, C10 1.355, O13 1.364
C10: C9 1.355, C11 1.433, H24 1.077
C11: C10 1.433, C12 1.354, H25 1.075
C12: C11 1.354, O13 1.362, H26 1.074
O13: C9 1.364, C12 1.362

Double bond: C6=O7
Aromatic bonds: C9:C10, C9:O13, C10:C11, C11:C12, C12:O13

Angles: C1–P2–C3 100°, C1–P2–C4 98°, C3–P2–C4 97°, P2–C4–O5 114°, P2–C4–C6 109°, O5–C4–C6 110°, C4–C6–O7 119°, C4–C6–C8 119°, O7–C6–C8 122°, C6–C8–C9 113°, C8–C9–C10 134°, C8–C9–O13 116°, C10–C9–O13 110°, C9–C10–C11 106°, C10–C11–C12 106°, C11–C12–O13 111°, C9–O13–C12 107°